**Conformers (calculated, isolated molecules, atoms numbered as in the SMILES, hydrogens last, machine-learned potential, ±0.1 kcal/mol)**

**Cc1ccnnc1/C=N/c1cccc2nncnc12**

| conformer | shape | energy above the lowest (kcal/mol) |
| --- | --- | --- |
| 1 | N6-C7-C8-N9 170°; C8-N9-C10-C11 132° | 0.00 |
| 2 | N6-C7-C8-N9 36°; C8-N9-C10-C11 134° | 4.55 |

**Cc1ccnnc1/C=N\c1cccc2nncnc12**

| conformer | shape | energy above the lowest (kcal/mol) |
| --- | --- | --- |
| 1 | N6-C7-C8-N9 46°; C8-N9-C10-C11 -127° | 0.00 |
| 2 | N6-C7-C8-N9 -125°; C8-N9-C10-C11 59° | 1.50 |

**Cc1ccnnc1OCc1ccn(C)c1S(C)(=O)=O**

| conformer | shape | energy above the lowest (kcal/mol) |
| --- | --- | --- |
| 1 | N6-C7-O8-C9 4°; C7-O8-C9-C10 72°; O8-C9-C10-C11 44°; N13-C15-S16-C17 -86° | 0.00 |
| 2 | N6-C7-O8-C9 2°; C7-O8-C9-C10 80°; O8-C9-C10-C11 -97°; N13-C15-S16-C17 98° | 2.39 |
| 3 | N6-C7-O8-C9 0°; C7-O8-C9-C10 175°; O8-C9-C10-C11 -104°; N13-C15-S16-C17 91° | 3.30 |
| 4 | N6-C7-O8-C9 7°; C7-O8-C9-C10 78°; O8-C9-C10-C11 -95°; N13-C15-S16-C17 -81° | 3.65 |

**Cc1ccnnc1S[C@@H]1NC[C@@H](F)N1**

| conformer | shape | energy above the lowest (kcal/mol) |
| --- | --- | --- |
| 1 | N6-C7-S8-C9 -1°; C7-S8-C9-N10 -178° | 0.00 |
| 2 | N6-C7-S8-C9 -5°; C7-S8-C9-N10 -75° | 1.83 |
| 3 | N6-C7-S8-C9 -7°; C7-S8-C9-N10 -176° | 2.93 |
| 4 | N6-C7-S8-C9 -48°; C7-S8-C9-N10 67°; hydrogen bond N10-H···N6 2.09 Å | 4.03 |
| 5 | N6-C7-S8-C9 -39°; C7-S8-C9-N10 67°; hydrogen bond N10-H···N6 2.09 Å | 4.05 |